**Geometry and vibrations, computed (gas phase, Å, at the energy minimum)**

**OCc1ccnc(O)n1, C5H6N2O2**

15
OCc1ccnc(O)n1 C5H6N2O2
O 1.7259 -0.8019 -2.0896
C 1.3334 -1.3454 -0.8616
C 0.3614 -0.4632 -0.1227
C -0.1509 -0.8049 1.1271
C -1.0380 0.0876 1.6941
N -1.3990 1.2275 1.0935
C -0.8445 1.4446 -0.0910
O -1.1750 2.5715 -0.7277
N 0.0172 0.6627 -0.7372
H 1.2485 0.0343 -2.1783
H 2.2084 -1.5044 -0.2246
H 0.8623 -2.3212 -1.0142
H 0.1303 -1.7203 1.6246
H -1.4842 -0.1006 2.6612
H -1.7957 3.0337 -0.1539

Frequencies (harmonic, cm-1): 42, 176, 204, 206, 406, 419, 471, 483, 556, 600, 624, 629, 775, 813, 829, 1005, 1007, 1026, 1036, 1110, 1122, 1210, 1255, 1268, 1270, 1340, 1380, 1462, 1491, 1502, 1520, 1623, 1652, 3014, 3042, 3189, 3219, 3707, 3801
Zero-point energy: 302 kJ/mol
Entropy at 298.15 K (vibrations below 60 cm^-1 counted as 60): 362.5 J/(mol K)
Rotational constants (GHz): 2.936, 1.383, 0.946

**CC(=O)c1cc(Br)[nH]n1, C5H5BrN2O**

14
CC(=O)c1cc(Br)[nH]n1 C5H5BrN2O
C 0.8087 -0.3454 -2.2639
C 1.2080 0.0753 -0.8784
O 2.3397 0.4057 -0.5885
C 0.1558 0.0767 0.1637
C 0.3119 0.4273 1.5226
C -0.9440 0.2602 2.0440
Br -1.6067 0.5069 3.7608
N -1.7499 -0.1571 1.0380
N -1.0984 -0.2770 -0.1234
H 0.0106 0.2970 -2.6330
H 0.4141 -1.3602 -2.2438
H 1.6747 -0.2884 -2.9152
H 1.2055 0.7478 2.0235
H -2.7300 -0.3686 1.0937

Frequencies (harmonic, cm-1): 55, 100, 124, 128, 262, 270, 291, 445, 514, 528, 566, 647, 663, 713, 838, 952, 983, 999, 1048, 1080, 1179, 1209, 1282, 1394, 1407, 1465, 1470, 1478, 1500, 1557, 1753, 3056, 3129, 3171, 3294, 3667
Zero-point energy: 258 kJ/mol
Entropy at 298.15 K (vibrations below 60 cm^-1 counted as 60): 397.4 J/(mol K)
Rotational constants (GHz): 4.181, 0.476, 0.428